Bond lengths and angles (calculated, gas phase, atoms numbered as in the SMILES, hydrogens last)

O=C(O)[C@@H]1CN[C@H]2COCCC[C@@H]21:

bond: length (Å)
O1=C2: 1.202
C2-O3: 1.342
C2-C4: 1.522
C4-C5: 1.525
C5-N6: 1.472
N6-C7: 1.479
C7-C8: 1.524
C8-O9: 1.412
O9-C10: 1.425
C10-C11: 1.524
C11-C12: 1.529
C12-C13: 1.521
C13-C4: 1.542
C13-C7: 1.535
O3-H14: 0.984
C4-H15: 1.087
C5-H16: 1.094
C5-H17: 1.089
N6-H18: 1.010
C7-H19: 1.093
C8-H20: 1.092
C8-H21: 1.097
C10-H22: 1.094
C10-H23: 1.089
C11-H24: 1.092
C11-H25: 1.092
C12-H26: 1.094
C12-H27: 1.091
C13-H28: 1.094

angle: value (degrees)
O1-C2-O3: 121.4
O1-C2-C4: 122.3
O3-C2-C4: 116.3
C2-C4-C5: 113.6
C2-C4-C13: 111.8
C5-C4-C13: 100.3
C4-C5-N6: 101.5
C5-N6-C7: 107.7
N6-C7-C8: 114.1
N6-C7-C13: 105.1
C8-C7-C13: 111.9
C7-C8-O9: 113.1
C8-O9-C10: 115.8
O9-C10-C11: 111.7

O=C(O)[C@@H]1CNC[C@H](O)C1:

bond: length (Å)
O1=C2: 1.208
C2-O3: 1.345
C2-C4: 1.509
C4-C5: 1.542
C5-N6: 1.452
N6-C7: 1.456
C7-C8: 1.522
C8-O9: 1.420
C8-C10: 1.526
C10-C4: 1.529
O3-H11: 0.966
C4-H12: 1.095
C5-H13: 1.087
C5-H14: 1.093
N6-H15: 1.013
C7-H16: 1.089
C7-H17: 1.094
C8-H18: 1.095
O9-H19: 0.962
C10-H20: 1.092
C10-H21: 1.090

angle: value (degrees)
O1-C2-O3: 121.6
O1-C2-C4: 126.3
O3-C2-C4: 112.1
C2-C4-C5: 112.8
C2-C4-C10: 112.2
C5-C4-C10: 110.7
C4-C5-N6: 114.7
C5-N6-C7: 111.6
N6-C7-C8: 112.9
C7-C8-O9: 106.9
C7-C8-C10: 110.3
O9-C8-C10: 113.0
C8-C10-C4: 113.2

O=C(O)[C@@H]1CNC[C@H]2OCC[C@@H](C(=O)c3nnsn3)[C@H]21:

bond: length (Å)
O1=C2: 1.206
C2-O3: 1.347
C2-C4: 1.512
C4-C5: 1.536
C5-N6: 1.455
N6-C7: 1.461
C7-C8: 1.527
C8-O9: 1.424
O9-C10: 1.418
C10-C11: 1.518
C11-C12: 1.524
C12-C13: 1.510
C13=O14: 1.209
C13-C15: 1.500
C15:N16: 1.368
N16:N17: 1.294
N17:S18: 1.657
S18:N19: 1.607
C12-C20: 1.547
C20-C4: 1.541
C20-C8: 1.526
N19:C15: 1.320
O3-H21: 0.965
C4-H22: 1.093
C5-H23: 1.087
C5-H24: 1.095
N6-H25: 1.009
C7-H26: 1.096
C7-H27: 1.090
C8-H28: 1.098
C10-H29: 1.088
C10-H30: 1.098
C11-H31: 1.089
C11-H32: 1.091
C12-H33: 1.093
C20-H34: 1.090

angle: value (degrees)
O1-C2-O3: 121.9
O1-C2-C4: 126.1
O3-C2-C4: 111.9
C2-C4-C5: 111.1
C2-C4-C20: 110.2
C5-C4-C20: 111.2
C4-C5-N6: 107.3
C5-N6-C7: 110.9
N6-C7-C8: 111.0
C7-C8-O9: 108.3
C7-C8-C20: 112.3
O9-C8-C20: 110.8
C8-O9-C10: 111.1
O9-C10-C11: 111.7

O=C(O)[C@@H]1CNCC[C@@H]2CCCC[C@@]21NCc1cnccn1:

bond: length (Å)
O1=C2: 1.206
C2-O3: 1.334
C2-C4: 1.531
C4-C5: 1.533
C5-N6: 1.470
N6-C7: 1.460
C7-C8: 1.519
C8-C9: 1.536
C9-C10: 1.538
C10-C11: 1.522
C11-C12: 1.522
C12-C13: 1.524
C13-C14: 1.540
C14-N15: 1.475
N15-C16: 1.456
C16-C17: 1.501
C17:C18: 1.394
C18:N19: 1.332
N19:C20: 1.333
C20:C21: 1.389
C21:N22: 1.332
C14-C4: 1.575
N22:C17: 1.336
C14-C9: 1.550
O3-H23: 0.996
C4-H24: 1.088
C5-H25: 1.095
C5-H26: 1.090
N6-H27: 1.010
C7-H28: 1.090
C7-H29: 1.098
C8-H30: 1.092
C8-H31: 1.092
C9-H32: 1.094
C10-H33: 1.093
C10-H34: 1.092
C11-H35: 1.094
C11-H36: 1.091
C12-H37: 1.091
C12-H38: 1.094
C13-H39: 1.094
C13-H40: 1.089
N15-H41: 1.012
C16-H42: 1.098
C16-H43: 1.090
C18-H44: 1.082
C20-H45: 1.081
C21-H46: 1.082

angle: value (degrees)
O1-C2-O3: 121.4
O1-C2-C4: 121.0
O3-C2-C4: 117.5
C2-C4-C5: 113.6
C2-C4-C14: 114.0
C5-C4-C14: 115.5
C4-C5-N6: 113.8
C5-N6-C7: 115.4
N6-C7-C8: 111.8
C7-C8-C9: 113.2
C8-C9-C10: 110.3
C8-C9-C14: 114.3
C10-C9-C14: 111.4
C9-C10-C11: 112.6

O=C(O)[C@@H]1CNCC[C@H]2CCCC[C@@]21NCc1cnccn1:

bond: length (Å)
O1=C2: 1.203
C2-O3: 1.337
C2-C4: 1.532
C4-C5: 1.525
C5-N6: 1.477
N6-C7: 1.454
C7-C8: 1.530
C8-C9: 1.533
C9-C10: 1.529
C10-C11: 1.524
C11-C12: 1.523
C12-C13: 1.528
C13-C14: 1.542
C14-N15: 1.482
N15-C16: 1.460
C16-C17: 1.502
C17:C18: 1.392
C18:N19: 1.333
N19:C20: 1.332
C20:C21: 1.391
C21:N22: 1.331
C14-C4: 1.554
N22:C17: 1.336
C14-C9: 1.550
O3-H23: 0.991
C4-H24: 1.092
C5-H25: 1.093
C5-H26: 1.089
N6-H27: 1.008
C7-H28: 1.098
C7-H29: 1.090
C8-H30: 1.092
C8-H31: 1.090
C9-H32: 1.095
C10-H33: 1.095
C10-H34: 1.092
C11-H35: 1.091
C11-H36: 1.094
C12-H37: 1.091
C12-H38: 1.094
C13-H39: 1.092
C13-H40: 1.091
N15-H41: 1.012
C16-H42: 1.094
C16-H43: 1.090
C18-H44: 1.083
C20-H45: 1.081
C21-H46: 1.082

angle: value (degrees)
O1-C2-O3: 121.5
O1-C2-C4: 123.7
O3-C2-C4: 114.8
C2-C4-C5: 109.7
C2-C4-C14: 112.0
C5-C4-C14: 115.0
C4-C5-N6: 115.1
C5-N6-C7: 117.5
N6-C7-C8: 110.9
C7-C8-C9: 114.9
C8-C9-C10: 111.3
C8-C9-C14: 119.2
C10-C9-C14: 110.3
C9-C10-C11: 110.9